## Computed bond strengths (isolated molecules, 298.15 K, machine-learned potential, ±0.02 eV)

### C#CCC=CCc1ccc(Cl)cc1

bond: radicals formed, bond dissociation enthalpy (eV)
C-H: [C]#CCC=CCc1ccc(Cl)cc1 + [H] (hydrogen atom), 5.783
C-H: C#CCC=CCc1c[c]c(Cl)cc1 + [H] (hydrogen atom), 4.957
C-H: C#CCC=CCc1[c]cc(Cl)cc1 + [H] (hydrogen atom), 4.898
C-C: [C]#C + [CH2]C=CCc1ccc(Cl)cc1, 4.794
C-H: C#CC[C]=CCc1ccc(Cl)cc1 + [H] (hydrogen atom), 4.777
C-H: C#CCC=[C]Cc1ccc(Cl)cc1 + [H] (hydrogen atom), 4.738
C-Cl: C#CCC=CCc1cc[c]cc1 + [Cl] (chlorine atom), 4.213
C-C: C#C[CH2] + [CH]=CCc1ccc(Cl)cc1, 3.912
C-C: [CH]=CCC#C + [CH2]c1ccc(Cl)cc1, 3.893
C-C: C#CCC=C[CH2] + Clc1cc[c]cc1, 3.877
C-H: C#CCC=C[CH]c1ccc(Cl)cc1 + [H] (hydrogen atom), 3.549
C-H: C#C[CH]C=CCc1ccc(Cl)cc1 + [H] (hydrogen atom), 3.423

### C#CCC=CO[N+](=O)[O-]

C-H: [C]#CCC=CO[N+](=O)[O-] + [H] (hydrogen atom), 5.799
C-H: C#CC[C]=CO[N+](=O)[O-] + [H] (hydrogen atom), 4.888
C-H: C#CCC=[C]O[N+](=O)[O-] + [H] (hydrogen atom), 4.845
C-C: [C]#C + [CH2]C=CO[N+](=O)[O-], 4.720
C-O: [CH]=CCC#C + [O][N+](=O)[O-], 4.048
C-C: C#C[CH2] + [CH]=CO[N+](=O)[O-], 4.018
C-H: C#C[CH]C=CO[N+](=O)[O-] + [H] (hydrogen atom), 3.402
N-O: C#CCC=C[O] + O=[N+][O-], 0.606

### C#CCC=CS(C)(=O)=O

C-H: [C]#CCC=CS(C)(=O)=O + [H] (hydrogen atom), 5.800
C-H: C#CCC=[C]S(C)(=O)=O + [H] (hydrogen atom), 4.904
C-C: [C]#C + [CH2]C=CS(C)(=O)=O, 4.795
C-H: C#CC[C]=CS(C)(=O)=O + [H] (hydrogen atom), 4.759
C-H: C#CCC=CS([CH2])(=O)=O + [H] (hydrogen atom), 4.523
C-C: C#C[CH2] + [CH]=CS(C)(=O)=O, 3.936
C-S: [CH]=CCC#C + C[S](=O)=O, 3.581
C-H: C#C[CH]C=CS(C)(=O)=O + [H] (hydrogen atom), 3.451
C-S: C#CCC=C[S](=O)=O + [CH3] (methyl radical), 3.129